Reaction enthalpies from bond strengths (computed, isolated molecules, 298.15 K, bond dissociation enthalpies in kcal/mol, machine-learned potential, ±0.5 kcal/mol)

OC#CCC1CCC1 + O → OC#CO + CC1CCC1: ΔH 23.1 kcal/mol
  broken: C-C in OC#CCC1CCC1 117.1, O-H in O 118.6
  formed: C-O in OC#CO 112.1, C-H in CC1CCC1 100.5